**Computed reaction thermochemistry (isolated molecules, 298.15 K, ±0.6 kcal/mol)**

| reaction | type | ΔH (kcal/mol) | Gibbs energy of reaction (kcal/mol) |
| --- | --- | --- | --- |
| CCCC(O)=NC + ClCl -> CCCC(O)=NCCl + Cl | chlorination of a saturated carbon | -30.4 | -29.3 |